Conformers of CC(=O)C1=C[C@@H]1[N+](=O)[O-], computed (gas phase, atoms numbered as in the SMILES, hydrogens last, from a machine-learned potential, ±0.1 kcal/mol)

| conformer | shape | relative energy (kcal/mol) |
| --- | --- | --- |
| 1 | C1-C2-C4-C5 152°; C5-C6-N7-O8 144° | 0.00 |
| 2 | C1-C2-C4-C5 8°; C5-C6-N7-O8 148° | 0.10 |